Computed conformers (isolated molecules, atoms numbered as in the SMILES, hydrogens last, machine-learned potential, ±0.4 kJ/mol)

O=S(=O)(Nc1ccn[nH]1)[C@]12CCC[C@H]3CCCC[C@H]3[C@@H]1CC2:

| conformer | shape | energy above the lowest (kJ/mol) |
| --- | --- | --- |
| 1 | O1-S2-N4-C5 -174°; S2-N4-C5-C6 -134°; O1-S2-C10-C11 176°; C13 on C14 axial; C20 on C19 equatorial; hydrogen bond N9-H···O3 2.23 Å | 0.0 |
| 2 | O1-S2-N4-C5 -45°; S2-N4-C5-C6 -137°; O1-S2-C10-C11 47°; hydrogen bond N9-H···O1 2.22 Å | 7.1 |
| 3 | O1-S2-N4-C5 44°; S2-N4-C5-C6 131°; O1-S2-C10-C11 -175°; hydrogen bond N9-H···O1 2.28 Å | 7.8 |
| 4 | O1-S2-N4-C5 23°; S2-N4-C5-C6 -49°; O1-S2-C10-C11 176°; C13 on C14 axial; C20 on C19 equatorial | 10.5 |
| 5 | O1-S2-N4-C5 157°; S2-N4-C5-C6 -54°; O1-S2-C10-C11 48° | 17.8 |

O=S(=O)(Nc1ccn[nH]1)[C@]12CCC[C@@H]3CCCC[C@H]3[C@@H]1CC2:

| conformer | shape | energy above the lowest (kJ/mol) |
| --- | --- | --- |
| 1 | O1-S2-N4-C5 43°; S2-N4-C5-C6 133°; O1-S2-C10-C11 -178°; C13 on C14 equatorial; C20 on C19 equatorial; hydrogen bond N9-H···O1 2.26 Å | 0.0 |
| 2 | O1-S2-N4-C5 -169°; S2-N4-C5-C6 -133°; O1-S2-C10-C11 180°; C13 on C14 equatorial; C20 on C19 equatorial; hydrogen bond N9-H···O3 2.26 Å | 0.8 |
| 3 | O1-S2-N4-C5 -161°; S2-N4-C5-C6 -149°; O1-S2-C10-C11 63°; C13 on C14 equatorial; C20 on C19 equatorial; hydrogen bond N9-H···O3 2.14 Å | 6.3 |

O=S(=O)(Nc1ccncc1)[C@]12CCN[C@H]1CS[C@H](C(F)(F)F)C2:

| conformer | shape | energy above the lowest (kJ/mol) |
| --- | --- | --- |
| 1 | O1-S2-N4-C5 161°; S2-N4-C5-C6 -32°; O1-S2-C11-C12 157°; S17-C18-C19-F20 58°; S2 on C11 equatorial; C12 on C11 axial; N14 on C15 equatorial; C19 on C18 equatorial; hydrogen bond N4-H···N14 2.28 Å | 0.0 |
| 2 | O1-S2-N4-C5 35°; S2-N4-C5-C6 -45°; O1-S2-C11-C12 -60°; S17-C18-C19-F20 59° | 1.2 |
| 3 | O1-S2-N4-C5 -164°; S2-N4-C5-C6 -157°; O1-S2-C11-C12 -61°; S17-C18-C19-F20 170° | 4.6 |
| 4 | O1-S2-N4-C5 37°; S2-N4-C5-C6 130°; O1-S2-C11-C12 -55°; S17-C18-C19-F20 173° | 4.8 |

O=S(=O)(Nc1ccncc1)[C@]12CCN[C@@H]1CS[C@@H](C(F)(F)F)C2:

| conformer | shape | energy above the lowest (kJ/mol) |
| --- | --- | --- |
| 1 | O1-S2-N4-C5 171°; S2-N4-C5-C6 138°; O1-S2-C11-C12 43°; S17-C18-C19-F20 66°; S2 on C11 axial; C12 on C11 equatorial; N14 on C15 equatorial; C19 on C18 equatorial | 0.0 |
| 2 | O1-S2-N4-C5 -173°; S2-N4-C5-C6 46°; O1-S2-C11-C12 172°; S17-C18-C19-F20 -173°; S2 on C11 axial; C12 on C11 equatorial; N14 on C15 equatorial; C19 on C18 equatorial | 0.6 |
| 3 | O1-S2-N4-C5 69°; S2-N4-C5-C6 25°; O1-S2-C11-C12 167°; S17-C18-C19-F20 66°; S2 on C11 axial; C12 on C11 equatorial; N14 on C15 equatorial; C19 on C18 equatorial; hydrogen bond N4-H···N14 1.94 Å | 1.8 |
| 4 | O1-S2-N4-C5 -34°; S2-N4-C5-C6 22°; O1-S2-C11-C12 159°; S17-C18-C19-F20 -175°; S2 on C11 axial; C12 on C11 equatorial; N14 on C15 equatorial; C19 on C18 equatorial | 6.1 |